Effects of one substituent, computed (isolated molecules, 298.15 K, from a machine-learned potential, ±0.5 kcal/mol):

Bond dissociation enthalpy:

{"substituent": "dimethylamino", "molecule": "CN(C)CC(=O)CC(F)(F)F", "product": "CN(C)[CH]C(=O)CC(F)(F)F + [H]", "bond_dissociation_enthalpy_kcal_per_mol": 76.3}
{"substituent": "methoxy", "molecule": "COCC(=O)CC(F)(F)F", "product": "CO[CH]C(=O)CC(F)(F)F + [H]", "bond_dissociation_enthalpy_kcal_per_mol": 83.1}
{"substituent": "cyclopropyl", "molecule": "O=C(CC1CC1)CC(F)(F)F", "product": "O=C([CH]C1CC1)CC(F)(F)F + [H]", "bond_dissociation_enthalpy_kcal_per_mol": 86.8}
{"substituent": "chloro", "molecule": "O=C(CCl)CC(F)(F)F", "product": "O=C([CH]Cl)CC(F)(F)F + [H]", "bond_dissociation_enthalpy_kcal_per_mol": 89.3}
{"substituent": "dimethylphosphoryl", "molecule": "CP(C)(=O)CC(=O)CC(F)(F)F", "product": "CP(C)(=O)[CH]C(=O)CC(F)(F)F + [H]", "bond_dissociation_enthalpy_kcal_per_mol": 97.3}

{"substituent": "ethynyl", "molecule": "C#CC(CC(C)=O)(OC)OC", "product": "C#C[C](CC(C)=O)OC + C[O]", "bond_dissociation_enthalpy_kcal_per_mol": 74.1}
{"substituent": "vinyl", "molecule": "C=CC(CC(C)=O)(OC)OC", "product": "C=C[C](CC(C)=O)OC + C[O]", "bond_dissociation_enthalpy_kcal_per_mol": 74.2}
{"substituent": "4-methylphenyl", "molecule": "COC(CC(C)=O)(OC)c1ccc(C)cc1", "product": "C[O] + CO[C](CC(C)=O)c1ccc(C)cc1", "bond_dissociation_enthalpy_kcal_per_mol": 79.4}
{"substituent": "H", "molecule": "COC(CC(C)=O)OC", "product": "C[O] + CO[CH]CC(C)=O", "bond_dissociation_enthalpy_kcal_per_mol": 88.1}
{"substituent": "ethyl", "molecule": "CCC(CC(C)=O)(OC)OC", "product": "CC[C](CC(C)=O)OC + C[O]", "bond_dissociation_enthalpy_kcal_per_mol": 88.6}

Deprotonation enthalpy:

{"substituent": "cyano", "molecule": "N#CCNC(=O)NCO", "product": "N#CC[N-]C(=O)NCO", "deprotonation_enthalpy_kcal_per_mol": 338.9}
{"substituent": "acetyl", "molecule": "CC(=O)CNC(=O)NCO", "product": "CC(=O)C[N-]C(=O)NCO", "deprotonation_enthalpy_kcal_per_mol": 347.2}
{"substituent": "hydroxy", "molecule": "O=C(NCO)NCO", "product": "O=C([N-]CO)NCO", "deprotonation_enthalpy_kcal_per_mol": 348.9}
{"substituent": "tert-butyl", "molecule": "CC(C)(C)CNC(=O)NCO", "product": "CC(C)(C)C[N-]C(=O)NCO", "deprotonation_enthalpy_kcal_per_mol": 352.3}
{"substituent": "vinyl", "molecule": "C=CCNC(=O)NCO", "product": "C=CC[N-]C(=O)NCO", "deprotonation_enthalpy_kcal_per_mol": 352.6}